Geometry (calculated, gas phase, Å, at the energy minimum):

27
C10H15NO
H 1.0119 0.9937 -1.6750
H -3.9806 0.5220 1.9392
C 1.7378 -0.9100 0.1148
H 2.3205 0.1020 1.9467
H -0.6203 0.0892 1.5946
C 3.7744 -1.3078 0.9538
H -0.2578 -1.4095 -0.3229
H -1.2631 1.6025 -2.3050
H -3.2777 1.9561 1.6550
C -1.4501 1.1002 -0.1634
C 0.2762 0.1866 -1.6453
C -2.7966 0.5388 0.2674
C 0.3675 -0.5103 -0.2837
H -2.7435 -0.5530 0.2544
H 4.6539 -1.2951 1.5724
C 2.5560 -0.5759 1.1459
H -1.4845 2.1842 -0.0314
C -1.1454 0.7491 -1.6395
H 4.2251 -2.7150 -0.7196
H 0.4752 -0.4817 -2.4810
H -1.8424 -0.0212 -1.9795
C -0.2806 0.5113 0.6504
C 3.6014 -2.0295 -0.1773
N -3.1223 0.9563 1.6285
H -3.5528 0.8305 -0.4722
O 2.3673 -1.8031 -0.7052
H 0.4502 1.2898 0.8778
SMILES: NC[C@@H]1CC[C@@H](c2ccco2)C1

29
C11H16N2
C 2.6416 -1.2062 -0.9547
C 0.7580 -0.3543 0.4988
H 4.1636 -1.8753 -2.3166
C -0.4386 1.0042 2.0633
H -1.1752 -0.7741 -0.3564
H 0.1170 0.7670 2.9717
H 1.0540 0.0801 -4.1405
C -1.3827 -0.1688 1.7061
C -0.6580 -0.9467 0.5875
H -3.6112 1.3671 -0.2550
N 2.6658 -0.9139 -3.3409
C 1.4222 -0.5484 -0.8332
N -2.6908 1.2152 0.1337
C 1.4940 -0.2802 -3.2192
H -0.6382 -2.0207 0.7684
H -1.5200 -0.8045 2.5821
H 1.3855 -0.8175 1.2663
C 0.5332 1.1108 0.8896
H 1.4601 1.6262 1.1390
C -2.7690 0.2943 1.2705
H -3.3447 -0.5755 0.9492
C 0.8430 -0.0755 -2.0115
H -0.1075 0.4423 -1.9929
C 3.2156 -1.3627 -2.2119
H 3.1442 -1.5966 -0.0796
H -3.2892 0.7261 2.1335
H -0.9779 1.9330 2.2583
H 0.0655 1.6335 0.0539
H -2.3604 2.1210 0.4405
SMILES: NC[C@@H]1CC[C@H](c2ccncc2)C1

33
C13H17NO2
H -0.5914 -2.5044 2.5852
C -0.3324 0.4067 1.0155
C 2.2358 -0.0452 -1.5432
O -0.5762 2.1283 3.7361
H -2.5460 3.0266 4.3930
C -0.6933 -0.3386 2.2976
C -0.1044 -1.9299 0.5122
C 0.2144 0.1849 -3.4117
H -2.7659 0.2743 2.3923
H -1.2336 0.5597 0.4112
H 0.1249 1.3774 1.1973
C -0.0816 -0.1221 -2.0920
H -2.1702 -0.4239 3.8779
C 1.5368 0.3838 -3.8149
C 2.5467 0.2621 -2.8630
C -1.8896 0.2219 3.0413
N 1.8419 0.6330 -5.1584
H 0.6088 -2.7521 0.5364
H -1.1176 -0.2693 -1.8125
H -0.5827 0.2683 -4.1396
H 3.0370 -0.1308 -0.8198
C -0.9061 -1.7898 1.8257
C 0.9215 -0.2436 -1.1280
C -1.6452 1.5895 3.6161
H -1.9676 -1.9681 1.6428
H 3.5790 0.4057 -3.1559
H 2.7118 1.1208 -5.2937
H 1.5433 -0.5876 0.8609
C 0.6018 -0.5747 0.3037
H 1.0982 1.0812 -5.6677
O -2.7955 2.1718 4.0201
H -0.7765 -2.1174 -0.3256
H 0.1739 -0.2984 2.9606
SMILES: Nc1ccc([C@@H]2CC[C@H](CC(=O)O)C2)cc1

30
C12H16ClN
H -3.7976 1.5272 -1.3149
H 3.5802 0.0818 3.3340
N -4.1052 -0.4933 -3.0174
C 2.8046 0.6008 0.7096
H -1.8279 1.9502 0.0936
C 0.4519 0.4913 0.3126
H 2.8288 1.5821 1.1870
H 0.2808 1.4307 0.8458
C -0.8095 -0.8972 -1.3896
H 0.0214 -1.5908 -1.4256
C -1.9179 -1.1452 -2.1859
H 0.1131 -0.5020 2.2336
C -0.7471 0.2191 -0.5527
C -1.8446 1.0769 -0.5461
C -2.9618 0.8393 -1.3384
H 3.8168 0.3637 0.3842
C 0.7545 -0.5959 1.3577
H 1.9284 -0.2431 -1.0821
H 1.8412 1.5176 -1.0429
H 2.1743 -0.8822 3.8215
H 0.5705 -1.5781 0.9206
H -1.9364 -2.0142 -2.8315
C 2.5227 -0.0970 3.1561
C -3.0125 -0.2782 -2.1689
H 2.7613 -1.3947 1.5406
H -4.9641 -0.0872 -2.6848
C 2.2537 -0.4400 1.7046
Cl 1.6732 1.3961 3.6754
H -4.2404 -1.4587 -3.2688
C 1.7874 0.6208 -0.4272
SMILES: Nc1ccc([C@@H]2CC[C@@H](CCl)C2)cc1

30
C12H16ClN
H -0.5245 4.2796 0.3771
C -1.2589 -3.1921 -0.0501
H -1.6881 1.6616 -0.5263
H -0.7219 -4.6087 2.8416
H -1.3493 -5.2871 1.4662
H 2.3722 2.6535 -1.1939
N -1.2898 -4.4524 2.0255
H -0.4784 1.5979 0.7517
C -0.3042 -2.2337 1.9294
C -0.3290 -0.9483 -0.1296
H 0.4832 -0.2619 1.7408
H -0.0471 -2.3071 2.9788
H 1.4715 2.0738 -2.5886
H -0.3809 3.1526 -1.8071
C 0.1828 2.7367 -0.9678
C -0.6188 1.5878 -0.3309
C 0.4115 3.9053 -0.0297
C -0.0083 -1.0770 1.2237
H -0.3566 0.1725 -1.9250
Cl 1.4225 3.4588 1.3849
C -0.9344 -3.3092 1.2997
C -0.9567 -2.0275 -0.7466
C 1.4890 2.0928 -1.4984
H -1.2157 -1.9590 -1.7959
H 1.8946 0.6511 0.0596
H -1.7526 -4.0125 -0.5554
C -0.0021 0.3025 -0.8970
H 0.9384 4.7164 -0.5253
C 1.4861 0.6647 -0.9528
H 2.0655 -0.0309 -1.5587
SMILES: Nc1ccc([C@@H]2CC[C@H](CCl)C2)cc1